Computed tautomeric equilibria (isolated molecules, 298.15 K, machine-learned potential, ±0.4 kcal/mol):

| tautomer A | tautomer B | ΔH (A to B) (kcal/mol) | ΔG (A to B) (kcal/mol) |
| --- | --- | --- | --- |
| NCCC(=O)OCCl | NCC=C(O)OCCl | 23.7 | 23.9 |
| NCCC(=O)OCN | NCC=C(O)OCN | 22.8 | 23.1 |
| NCCC(=O)OCO | NCC=C(O)OCO | 24.4 | 24.3 |
| NCCC(=O)OCS | NCC=C(O)OCS | 22.2 | 22.5 |
| NCCOC(=O)CBr | NCCOC(O)=CBr | 22.3 | 23.2 |
| NCCOC(=O)CC=O | NCCOC(=O)C=CO | -2.8 | -2.2 |